Reaction enthalpies from bond strengths (computed, isolated molecules, 298.15 K, bond dissociation enthalpies in kJ/mol, ±2 kJ/mol)

CS(=O)(=O)c1cnccc1O + chloromethane (CCl) -> methane (C) + O=S(=O)(CCl)c1cnccc1O; broken H-C in CS(=O)(=O)c1cnccc1O 436.9, C-Cl in chloromethane (CCl) 349.7; formed H-C in methane (C) 438.0, C-Cl in O=S(=O)(CCl)c1cnccc1O 341.0; ΔH 786.6 - 779.0 = 7.6 kJ/mol

CS(=O)(=O)c1cnccc1S + methane (C) -> dimethyl sulfone (CS(C)(=O)=O) + Sc1ccncc1; broken S-C in CS(=O)(=O)c1cnccc1S 345.2, C-H in methane (C) 438.0; formed S-C in dimethyl sulfone (CS(C)(=O)=O) 302.3, C-H in Sc1ccncc1 474.3; ΔH 783.2 - 776.6 = 6.6 kJ/mol